A distorted molecule, computed forces (kJ/mol/Å, ±0.9) and positions (Å). Atoms in the order of the SMILES, hydrogens last

## CC(=O)O/C=C/CBr

Energy above the relaxed shape: 37.6 kJ/mol

atom Fx Fy Fz x y z
C1 4.5 -0.6 -0.5 -2.404 0.065 -1.948
C2 -15.9 -2.4 37.6 -1.781 -0.029 -0.592
O3 7.8 1.0 -8.9 -2.362 -0.133 0.452
O4 12.6 2.6 -186.1 -0.421 0.019 -0.696
C5 -531.3 33.9 453.8 0.352 -0.032 0.389
C6 360.1 -25.2 -99.4 1.619 -0.117 0.441
C7 -11.0 2.8 6.2 2.413 -0.167 1.687
Br8 -3.3 -2.4 -0.9 3.527 1.439 1.874
H9 0.2 -0.1 0.3 -2.035 -0.742 -2.576
H10 1.9 0.1 1.7 -3.483 0.007 -1.853
H11 0.6 1.4 -0.4 -2.117 1.005 -2.414
H12 141.5 -10.6 -198.8 -0.297 0.015 1.381
H13 36.3 -2.3 0.5 2.138 -0.150 -0.507
H14 -1.1 0.5 -2.3 1.789 -0.198 2.574
H15 -3.0 1.6 -2.7 3.122 -0.987 1.700